# Isomers (computed, isolated molecules, 298.15 K, ±0.3 kcal/mol)

## C11H14N2O2S

| isomer | relative enthalpy (kcal/mol) |
| --- | --- |
| c1ccc(CN[C@]23OCO[C@H]2NCS3)cc1 | 0.0 |
| c1ccc(CN[C@]23OCO[C@@H]2NCS3)cc1 | 19.5 |

## C8H10O5

| isomer | relative enthalpy (kcal/mol) |
| --- | --- |
| COC(=O)/C=C\C(=O)OCC(C)=O | 4.3 |
| COC(=O)/C=C/C(=O)OCC(C)=O | 0.0 |

## C10H12N2O3S

| isomer | relative enthalpy (kcal/mol) |
| --- | --- |
| C[S@](=O)CC(=O)O/N=C\c1ccc(N)cc1 | 0.7 |
| C[S@](=O)CC(=O)O/N=C/c1ccc(N)cc1 | 0.0 |